Bonds broken and formed, computed (isolated molecules, 298.15 K, bond dissociation enthalpies in kcal/mol, machine-learned potential, ±0.6 kcal/mol):

O=C1CC(CO)CO1 + O → O=C1OCC(CO)C1O + [H][H]; broken C-H in O=C1CC(CO)CO1 96.1, O-H in O 118.6; formed C-O in O=C1OCC(CO)C1O 91.0, H-H in [H][H] 104.1; ΔH 214.7 - 195.1 = 19.6 kcal/mol

O=C1CC(c2ccc(C(F)(F)F)cc2)CO1 + CCl → C + O=C1OCC(c2ccc(C(F)(F)F)cc2)C1Cl; broken H-C in O=C1CC(c2ccc(C(F)(F)F)cc2)CO1 95.7, C-Cl in CCl 83.6; formed H-C in C 104.7, C-Cl in O=C1OCC(c2ccc(C(F)(F)F)cc2)C1Cl 76.0; ΔH 179.3 - 180.7 = -1.4 kcal/mol

O=C1CC(c2ccc(F)cc2)CO1 + CCl → C + O=C1CC(c2ccc(F)c(Cl)c2)CO1; broken H-C in O=C1CC(c2ccc(F)cc2)CO1 115.4, C-Cl in CCl 83.6; formed H-C in C 104.7, C-Cl in O=C1CC(c2ccc(F)c(Cl)c2)CO1 96.6; ΔH 199.0 - 201.3 = -2.3 kcal/mol